**Computed isomers (isolated molecules, 298.15 K)**

**C9H16ClN (±0.9 kJ/mol)**

isomer: relative enthalpy (kJ/mol)
C=C[C@H](N/C=C/CCl)C(C)C: 3.5
C=C[C@H](N/C=C\CCl)C(C)C: 0.0

**C16H18FN5O (±1.4 kJ/mol)**

CC/C=C\c1ncc(F)nc1Cc1ncc(/C=C\OCC)nn1: 15.0
CC/C=C\c1ncc(F)nc1Cc1ncc(/C=C/OCC)nn1: 7.2
CC/C=C/c1ncc(F)nc1Cc1ncc(/C=C\OCC)nn1: 3.0
CC/C=C/c1ncc(F)nc1Cc1ncc(/C=C/OCC)nn1: 0.0

**C10H17N5O2 (±1.1 kJ/mol)**

O=C(Nc1c[nH]nn1)[C@H]1CCNC[C@@H](CO)C1: 10.9
O=C(Nc1c[nH]nn1)[C@H]1CCNC[C@H](CO)C1: 0.0

**C12H12N2O3 (±3 kJ/mol)**

CC#CCOC(=N)Cc1ccc([N+](=O)[O-])cc1: 620.7
COC(=O)COC(=N)Cc1ccc(C#N)cc1: 213.0
Nc1ccc(N[C@H](C(=O)O)c2ccco2)cc1: 204.5
CC(=O)OCOC(=N)Cc1ccc(C#N)cc1: 190.5
Nc1ccc([C@H]2C(=O)NC(=O)[C@@H]2[C@H]2CO2)cc1: 188.7
CC(=O)N[C@H]1C(=O)NC(=O)[C@H]1c1ccccc1: 36.5
Cc1ccc([C@H]2C(=O)NC(=O)[C@@H]2C(N)=O)cc1: 2.9
NC(=O)[C@H]1C(=O)NC(=O)[C@@H]1Cc1ccccc1: 0.0

**C7H11NO3 (±2 kJ/mol)**

CON1CC[C@H](C=O)CC1=O: 320.4
NCCC(=O)C(=O)C[C@H]1CO1: 307.1
C=C[C@H](NC(C)=O)OC(C)=O: 119.0
NC(=O)[C@H]1C[C@@H](O)CCC1=O: 71.0
CC[C@H]1CC(=O)N(C(=O)O)C1: 0.0

**C15H8N6O2 (±4 kJ/mol)**

N#Cc1c(C=O)ncnc1NOC#Cc1ccc2[nH]ncc2c1: 378.7
O=C(Oc1ccncn1)c1cnc2cc3cnncc3cc2n1: 0.0

**C9H17N3O5S2 (±3 kJ/mol)**

CC[C@H](NC)S(=O)(=O)CS(=O)(=O)c1cc(CN)no1: 94.2
O=S(=O)(N[C@H]1COCN[C@]1(O)/C=N/O)[C@H]1CCSC1: 0.0

**C8H12N4O3S3 (±1.2 kJ/mol)**

NS(=O)(=O)[C@H]1CCC[C@@H](C(=O)Nc2ncns2)S1: 3.7
NS(=O)(=O)[C@H]1CCC[C@H](C(=O)Nc2ncns2)S1: 0.0